Geometry of C#Cc1nc2c(o1)[C@@H](Cl)[C@H](/C(CP(C)C)=N/O)C2, C12H14ClN2O2P, computed (gas phase, Å, at the energy minimum)

Rotational constants (GHz): 0.713, 0.169, 0.158

32
C#Cc1nc2c(o1)[C@@H](Cl)[C@H](/C(CP(C)C)=N/O)C2
H 2.110 3.575 2.476
N -1.947 -3.421 0.363
N 1.427 -0.265 -0.591
H -2.425 -7.528 -1.640
H -0.908 -0.868 1.718
H -0.203 -0.468 -2.284
Cl -2.463 0.106 -2.567
C -0.904 0.113 -0.268
P 0.661 3.099 0.547
H 2.348 4.268 -0.724
C 0.820 1.352 1.169
H 0.392 3.837 2.847
C -1.624 -2.106 0.094
C 1.164 3.957 2.089
C -2.260 -6.506 -1.404
H 0.065 1.241 1.950
C 2.224 3.235 -0.400
H 1.806 1.188 1.601
O -1.505 -3.152 -1.839
O 2.731 0.037 -0.165
C -1.539 -0.817 0.832
H 3.088 2.933 0.193
H -1.413 1.076 -0.293
C -2.074 -5.348 -1.129
H 3.259 -0.541 -0.720
H 1.271 5.022 1.885
C -1.359 -1.962 -1.211
C -1.071 -0.591 -1.649
H -2.523 -0.460 1.138
H 2.171 2.605 -1.287
C 0.541 0.373 0.075
C -1.858 -3.986 -0.808